**Computed conformers (isolated molecules, atoms numbered as in the SMILES, hydrogens last, machine-learned potential, ±0.4 kJ/mol)**

CS[C@]1(Cl)c2cscc2C[C@]2(C)CCSC[C@@H]21

conformer	shape	energy above the lowest (kJ/mol)
1	C1-S2-C3-Cl4 70°	0.00
2	C1-S2-C3-Cl4 -60°; C10 on C11 axial; C12 on C11 equatorial; C3 on C17 equatorial	0.98
3	C1-S2-C3-Cl4 161°; C10 on C11 axial; C12 on C11 equatorial; C3 on C17 equatorial	9.61
4	C1-S2-C3-Cl4 -36°	17.19

CS[C@]1(Cl)c2cscc2C[C@@]2(C)CCSC[C@H]21

conformer	shape	energy above the lowest (kJ/mol)
1	C1-S2-C3-Cl4 -64°; C10 on C11 axial; C12 on C11 equatorial; C3 on C17 equatorial	0.00
2	C1-S2-C3-Cl4 68°	1.18
3	C1-S2-C3-Cl4 46°	4.75
4	C1-S2-C3-Cl4 -61°	6.20
5	C1-S2-C3-Cl4 -30°	9.02

FC(F)(F)c1cccc2ccc(C3CC3)cc12

conformer	shape	energy above the lowest (kJ/mol)
1	F1-C2-C5-C6 0°; C11-C12-C13-C14 -35°	0.00
2	F1-C2-C5-C6 -120°; C11-C12-C13-C14 144°	0.52
3	F1-C2-C5-C6 -120°; C11-C12-C13-C14 -158°	3.32

CN[C@]12CCCC[C@]1(N(C)C)C[C@@H](C)OC2

conformer	shape	energy above the lowest (kJ/mol)
1	C1-N2-C3-C4 -56°; C7-C8-N9-C10 -177°	0.00
2	C1-N2-C3-C4 -77°; C7-C8-N9-C10 89°; N2 on C3 axial; C16 on C3 equatorial; N9 on C8 axial; C12 on C8 equatorial; N2 on C3 axial; C4 on C3 equatorial; C7 on C8 equatorial; N9 on C8 axial; C14 on C13 axial	7.90
3	C1-N2-C3-C4 -47°; C7-C8-N9-C10 101°	15.25
4	C1-N2-C3-C4 -57°; C7-C8-N9-C10 19°	18.04

CN[C@]12CCCC[C@@]1(N(C)C)C[C@H](C)OC2

conformer	shape	energy above the lowest (kJ/mol)
1	C1-N2-C3-C4 18°; C7-C8-N9-C10 36°; N2 on C3 equatorial; C16 on C3 axial; N9 on C8 axial; C12 on C8 equatorial; N2 on C3 axial; C4 on C3 equatorial; C7 on C8 axial; N9 on C8 equatorial; C14 on C13 equatorial	0.00
2	C1-N2-C3-C4 -59°; C7-C8-N9-C10 23°	17.43
3	C1-N2-C3-C4 -53°; C7-C8-N9-C10 -157°	21.30
4	C1-N2-C3-C4 -164°; C7-C8-N9-C10 47°	30.31
5	C1-N2-C3-C4 51°; C7-C8-N9-C10 171°	36.14

CC(=O)[C@]1(C#N)CCC[C@H]2C[C@H](OC(C)C)C[C@@H]21

conformer	shape	energy above the lowest (kJ/mol)
1	C1-C2-C4-C5 -21°; C11-C12-O13-C14 97°; C12-O13-C14-C15 -67°; C2 on C4 axial; C5 on C4 equatorial; C11 on C10 equatorial; C17 on C18 equatorial	0.00
2	C1-C2-C4-C5 -19°; C11-C12-O13-C14 98°; C12-O13-C14-C15 70°; C2 on C4 axial; C5 on C4 equatorial; C11 on C10 equatorial; C17 on C18 equatorial	7.53
3	C1-C2-C4-C5 138°; C11-C12-O13-C14 169°; C12-O13-C14-C15 -87°; C2 on C4 axial; C5 on C4 equatorial; C11 on C10 equatorial; C17 on C18 equatorial	11.18
4	C1-C2-C4-C5 -19°; C11-C12-O13-C14 171°; C12-O13-C14-C15 -82°	13.76
5	C1-C2-C4-C5 -22°; C11-C12-O13-C14 75°; C12-O13-C14-C15 79°	14.40